**Geometry of C=C[C@@H](OC/C=C\N(C)C)c1cccs1, C12H17NOS (calculated, isolated molecules, Å, at the energy minimum)**

32
C=C[C@@H](OC/C=C\N(C)C)c1cccs1
H -2.011 -1.134 4.840
H 1.903 -0.234 -3.028
C -1.641 -0.428 2.900
C -1.621 -2.529 -1.224
N 1.476 1.297 -1.715
C -1.123 -0.844 0.514
H -2.508 -1.054 -2.527
H 1.492 -0.855 0.355
C 1.676 -0.110 -1.969
H -0.241 -1.164 4.282
H -1.955 0.746 -0.671
H 1.404 2.907 -0.465
H 2.528 -0.467 -1.395
H 0.800 -0.725 -1.733
C -1.276 -0.938 4.073
C 0.670 1.983 -2.702
C 1.617 -0.174 1.192
S -0.899 -2.539 0.330
C -0.702 -0.124 1.768
H 0.691 3.054 -2.510
H -0.375 1.651 -2.692
C 1.474 1.824 -0.442
C 1.614 1.260 0.775
H 1.076 1.801 -3.696
H -1.700 -3.442 -1.789
O 0.608 -0.448 2.173
H 2.544 -0.433 1.705
H 1.692 1.965 1.594
C -2.029 -1.277 -1.586
C -1.734 -0.308 -0.586
H -0.769 0.946 1.534
H -2.682 -0.207 2.693

Rotational constants (GHz): 0.698, 0.457, 0.335